## Computed conformers of CN(C)CC(=O)NCCN (isolated molecules, atoms numbered as in the SMILES, hydrogens last, ±0.004 eV)

conformer: shape, relative energy (eV)
- 1: C1-N2-C4-C5 75°; N2-C4-C5-O6 -155°; C4-C5-N7-C8 -178°; C5-N7-C8-C9 131°; N7-C8-C9-N10 59°, 0.000
- 2: C1-N2-C4-C5 77°; N2-C4-C5-O6 -157°; C4-C5-N7-C8 -179°; C5-N7-C8-C9 -99°; N7-C8-C9-N10 59°, 0.013
- 3: C1-N2-C4-C5 -78°; N2-C4-C5-O6 159°; C4-C5-N7-C8 -177°; C5-N7-C8-C9 -99°; N7-C8-C9-N10 60°, 0.014
- 4: C1-N2-C4-C5 -77°; N2-C4-C5-O6 158°; C4-C5-N7-C8 -179°; C5-N7-C8-C9 83°; N7-C8-C9-N10 62°, 0.035
- 5: C1-N2-C4-C5 162°; N2-C4-C5-O6 154°; C4-C5-N7-C8 177°; C5-N7-C8-C9 -84°; N7-C8-C9-N10 178°, 0.042